Reaction energies (computed, gas phase, 298.15 K, ±0.7 kcal/mol)

reaction                                                                                              reaction enthalpy (kcal/mol)  Gibbs energy of reaction (kcal/mol)
CCCCCO + C (methane) → CC (ethane) + CCCCO (1-butanol)                                                2.6                           1.8
CCCCCO + ClCl (chlorine) → CC(Cl)CCCO + Cl (hydrogen chloride)                                        -32.8                         -31.6
CC(=O)OPCB(O)O + ClCl (chlorine) → O=C(CCl)OPCB(O)O + Cl (hydrogen chloride)                          -24.1                         -23.3
CC(=O)OPCB(O)O + C (methane) → CC (ethane) + O=COPCB(O)O                                              8.9                           8.9
COc1ccccc1N(C)C + ClCl (chlorine) → COc1c(Cl)cccc1N(C)C + Cl (hydrogen chloride)                      -27.8                         -27.8
COc1ccccc1N(C)C + ClCl (chlorine) → COc1cc(Cl)ccc1N(C)C + Cl (hydrogen chloride)                      -29.6                         -29.2
C#CC1CCC(=O)C(Cc2ccccc2)C1 + C (methane) → C#CC1CCC(=O)C(C)C1 + Cc1ccccc1 (toluene)                   3.2                           0.0
C#CC1CCC(=O)C(Cc2ccccc2)C1 + ClCl (chlorine) → C#CC1CC(Cc2ccccc2)C(=O)CC1Cl + Cl (hydrogen chloride)  -29.5                         -28.7